Conformers (computed, isolated molecules, atoms numbered as in the SMILES, hydrogens last, ±0.1 kcal/mol)

c1ccc(CN2CCCNC2)cc1:

conformer,shape,ΔE (kcal/mol)
1,C3-C4-C5-N6 -127°; C4-C5-N6-C7 67°; C5 on N6 equatorial,0.00
2,C3-C4-C5-N6 54°; C4-C5-N6-C7 -170°; C5 on N6 equatorial,0.15
3,C3-C4-C5-N6 90°; C4-C5-N6-C7 -62°; C5 on N6 equatorial,1.30

N#CCOC(=O)Cc1ccccc1:

conformer,shape,ΔE (kcal/mol)
1,C2-C3-O4-C5 180°; C3-O4-C5-O6 2°; O4-C5-C7-C8 83°; C5-C7-C8-C9 -95°,0.00
2,C2-C3-O4-C5 179°; C3-O4-C5-O6 2°; O4-C5-C7-C8 81°; C5-C7-C8-C9 81°,0.01
3,C2-C3-O4-C5 -176°; C3-O4-C5-O6 2°; O4-C5-C7-C8 87°; C5-C7-C8-C9 85°,0.03
4,C2-C3-O4-C5 80°; C3-O4-C5-O6 -1°; O4-C5-C7-C8 -83°; C5-C7-C8-C9 105°,0.05
5,C2-C3-O4-C5 -81°; C3-O4-C5-O6 1°; O4-C5-C7-C8 74°; C5-C7-C8-C9 77°,0.09